# Computed dissociation curves of CSCCN and CSC, C···S (gas phase, molecules kept rigid in the shapes that they have in contact, zero with the same shapes far apart, from a machine-learned potential, ±0.004 eV)

| distance (Å) | energy (eV) |
| --- | --- |
| 3.25 | -0.100 |
| 3.45 | -0.172 |
| 3.65 | -0.189 |
| 3.85 | -0.180 |
| 4.05 | -0.160 |
| 4.35 | -0.126 |
| 4.65 | -0.096 |
| 5.15 | -0.060 |
| 5.65 | -0.037 |
| 6.65 | -0.015 |
| 7.65 | -0.007 |
| 9.65 | -0.003 |